Calculated proton affinities of NCC[SiH3] (isolated molecules, 298.15 K, ±0.016 eV):

ion formed: atom | proton affinity (eV)
- [NH3+]CC[SiH3]: N | 9.460